Geometry of C[Si](C)(C)[C@H]1C[C@H]2NCN[C@@H]2N1, C8H19N3Si (calculated, gas phase, Å, at the energy minimum)

Rotational constants (GHz): 1.743, 0.454, 0.421

31
C8H19N3Si
C 1.434 0.104 2.049
Si -0.433 0.041 1.935
C -1.180 1.589 2.666
C -1.055 -1.472 2.839
C -0.925 -0.074 0.120
C -0.487 1.177 -0.719
C -0.184 0.494 -2.032
N 0.644 0.984 -3.123
C 1.164 -0.295 -3.713
N 0.878 -1.432 -2.789
C 0.556 -0.729 -1.558
N -0.346 -1.287 -0.582
H 1.841 0.992 1.562
H 1.753 0.125 3.092
H 1.893 -0.770 1.584
H -0.827 2.480 2.145
H -0.914 1.691 3.719
H -2.269 1.571 2.598
H -0.649 -2.391 2.415
H -2.143 -1.538 2.790
H -0.768 -1.440 3.891
H -2.014 -0.151 0.054
H -1.276 1.925 -0.755
H 0.415 1.647 -0.315
H -1.130 0.141 -2.457
H 1.431 1.486 -2.727
H 2.236 -0.196 -3.874
H 0.686 -0.491 -4.670
H 0.024 -1.886 -3.095
H 1.510 -0.401 -1.115
H 0.135 -1.895 0.068